Molecules relaxed and distorted: calculated positions (Å); atoms in the order of the SMILES, hydrogens last

OCC/C=C\Cc1ccc(C(F)(F)F)cc1

Relaxed:
atom x y z
O1 -0.984 -2.084 1.672
C2 -2.217 -2.700 1.340
C3 -2.612 -2.428 -0.108
C4 -2.814 -0.961 -0.335
C5 -1.967 -0.114 -0.932
C6 -0.641 -0.449 -1.558
C7 0.469 0.368 -0.942
C8 0.723 1.664 -1.385
C9 1.715 2.438 -0.794
C10 2.465 1.911 0.249
C11 3.518 2.733 0.928
F12 4.649 2.041 1.110
F13 3.831 3.831 0.234
F14 3.119 3.138 2.144
C15 2.227 0.615 0.698
C16 1.234 -0.149 0.105
H17 -1.085 -1.140 1.516
H18 -3.009 -2.364 2.016
H19 -2.071 -3.766 1.497
H20 -1.843 -2.833 -0.763
H21 -3.541 -2.963 -0.320
H22 -3.728 -0.543 0.074
H23 -2.248 0.932 -0.981
H24 -0.417 -1.508 -1.449
H25 -0.690 -0.231 -2.627
H26 0.146 2.072 -2.205
H27 1.909 3.440 -1.146
H28 2.820 0.206 1.505
H29 1.047 -1.156 0.456

5.087 eV higher:
atom x y z
O1 -1.039 -2.070 1.612
C2 -2.198 -2.779 1.294
C3 -2.611 -2.353 -0.100
C4 -2.837 -0.979 -0.316
C5 -1.945 -0.037 -1.062
C6 -0.618 -0.525 -1.664
C7 0.519 0.363 -1.022
C8 0.641 1.746 -1.423
C9 1.707 2.572 -0.759
C10 2.401 1.867 0.195
C11 3.494 2.657 1.032
F12 4.703 2.044 1.043
F13 3.775 3.781 0.216
F14 3.063 3.174 2.134
C15 2.206 0.656 0.751
C16 1.223 -0.192 0.120
H17 -1.165 -1.253 1.485
H18 -3.010 -2.275 2.074
H19 -1.980 -3.753 1.674
H20 -1.849 -2.790 -0.762
H21 -3.540 -2.929 -0.193
H22 -3.775 -0.606 0.104
H23 -2.269 0.818 -0.927
H24 -0.345 -1.481 -1.510
H25 -0.719 -0.242 -2.626
H26 0.185 2.059 -2.204
H27 1.913 3.561 -1.248
H28 2.713 0.233 1.658
H29 1.013 -1.146 0.413

COC(=O)C=C=CCN

1.619 eV higher:
atom x y z
C1 1.649 -1.783 -1.996
O2 0.939 -0.704 -1.208
C3 0.095 -0.010 -1.882
O4 -0.023 -0.079 -3.146
C5 -0.573 1.014 -1.124
C6 -0.222 1.197 0.244
C7 0.017 1.458 1.413
C8 -0.619 0.683 2.608
N9 -1.579 -0.337 2.156
H10 2.166 -2.343 -1.316
H11 0.900 -2.394 -2.537
H12 2.314 -1.327 -2.732
H13 -1.350 1.585 -1.584
H14 0.868 2.171 1.653
H15 -1.068 1.414 3.186
H16 0.188 0.164 3.096
H17 -1.293 -0.983 1.600
H18 -2.406 0.108 1.649

Relaxed:
atom x y z
C1 1.632 -1.755 -2.024
O2 0.949 -0.776 -1.235
C3 0.122 0.015 -1.936
O4 -0.058 -0.090 -3.124
C5 -0.555 1.028 -1.097
C6 -0.258 1.238 0.163
C7 0.034 1.430 1.419
C8 -0.629 0.688 2.560
N9 -1.620 -0.306 2.201
H10 2.204 -2.347 -1.319
H11 0.918 -2.374 -2.561
H12 2.289 -1.269 -2.740
H13 -1.304 1.616 -1.609
H14 0.806 2.151 1.670
H15 -1.093 1.417 3.225
H16 0.155 0.201 3.144
H17 -1.212 -0.994 1.580
H18 -2.377 0.126 1.688